**Tautomeric equilibria, calculated (gas phase, 298.15 K, machine-learned potential, ±0.6 kcal/mol)**

tautomer A	tautomer B	ΔH (A to B) (kcal/mol)	ΔG (A to B) (kcal/mol)
Oc1cccc(CCc2ccccc2)c1	O=C1CC=CC(=CCc2ccccc2)C1	21.8	21.0
Oc1cccc(CCc2ccccc2)c1	O=C1C=CCC(=CCc2ccccc2)C1	22.6	22.2
Oc1cccc(CCc2ccccc2)c1	OC1=CC(=CCc2ccccc2)CC=C1	30.1	29.1
Oc1cccc(CCc2ccccc2)c1	O=C1C=C(CCc2ccccc2)C=CC1	17.3	16.5
O=CC1CCCCN1	OC=C1CCCCN1	4.4	4.4
CC(=O)CNC(=O)CS(C)(=O)=O	CC(=O)CN=C(O)CS(C)(=O)=O	13.4	13.5
CC(=O)CNC(=O)CS(C)(=O)=O	C=C(O)CNC(=O)CS(C)(=O)=O	11.1	12.1
CC(=O)CNC(=O)CS(C)(=O)=O	CC(O)=CNC(O)=CS(C)(=O)=O	24.7	24.4
CC(=O)CNC(=O)CS(C)(=O)=O	C=C(O)CNC(O)=CS(C)(=O)=O	28.2	29.1
C#CCC(=O)Nc1cccc(N(C)C)c1	C#CCC(O)=Nc1cccc(N(C)C)c1	13.8	14.1
C#CCC(=O)Nc1cccc(N(C)C)c1	C#CC=C(O)Nc1cccc(N(C)C)c1	16.9	16.8
COC(=O)C1CCN(C=O)CC1	COC(O)=C1CCN(C=O)CC1	27.0	26.2
CC(=O)CS(=O)(=O)NCS(C)(=O)=O	C=C(O)CS(=O)(=O)NCS(C)(=O)=O	9.1	9.8
CC(=O)CS(=O)(=O)NCS(C)(=O)=O	CC(O)=CS(=O)(=O)NCS(C)(=O)=O	3.4	4.3
CN(C)C1CC(=O)N1	CN(C)C1C=C(O)N1	30.1	30.2
CN(C)C1CC(=O)N1	CN(C)C1CC(O)=N1	15.2	15.6
O=C(CF)NCCl	OC(=CF)NCCl	25.1	25.5
O=C(CF)NCCl	OC(CF)=NCCl	16.6	16.6
CC(C)(C)C(=O)C1CO1	CC(C)(C)C(O)=C1CO1	18.6	18.0
CC(=O)Oc1cc(C(C)C)no1	C=C(O)Oc1cc(C(C)C)no1	25.9	26.1
NC(=O)C1CCN(C(F)(F)F)C(=O)C1	NC(=O)C1C=C(O)N(C(F)(F)F)CC1	17.6	17.4
NC(=O)C1CCN(C(F)(F)F)C(=O)C1	NC(O)=C1C=C(O)N(C(F)(F)F)CC1	38.0	37.7
NC(=O)C1CCN(C(F)(F)F)C(=O)C1	NC(O)=C1CCN(C(F)(F)F)C(=O)C1	22.8	22.6
NC(=O)C1CCN(C(F)(F)F)C(=O)C1	N=C(O)C1CCN(C(F)(F)F)C(=O)C1	12.2	12.1